Conformers of CN1[C@@H](CO)C[C@@H](S(N)(=O)=O)C[C@]1(Cc1nccnn1)[N+](=O)[O-], calculated (gas phase, atoms numbered as in the SMILES, hydrogens last, from a machine-learned potential, ±0.004 eV):

| conformer | shape | ΔE (eV) |
| --- | --- | --- |
| 1 | N2-C3-C4-O5 52°; C3-C4-O5-H30 -45°; C6-C7-S8-N9 61°; C7-S8-N9-H34 -115°; C12-C13-C14-C15 80°; hydrogen bond O5-H···N2 2.26 Å | 0.000 |
| 2 | N2-C3-C4-O5 -179°; C3-C4-O5-H30 -75°; C6-C7-S8-N9 -177°; C7-S8-N9-H34 111°; C12-C13-C14-C15 83°; C1 on N2 equatorial; C4 on C3 equatorial; S8 on C7 equatorial; C14 on C13 equatorial; N21 on C13 axial | 0.121 |
| 3 | N2-C3-C4-O5 56°; C3-C4-O5-H30 -34°; C6-C7-S8-N9 -62°; C7-S8-N9-H34 120°; C12-C13-C14-C15 -43°; C1 on N2 equatorial; C4 on C3 equatorial; S8 on C7 equatorial; C14 on C13 equatorial; N21 on C13 axial | 0.157 |
| 4 | N2-C3-C4-O5 174°; C3-C4-O5-H30 76°; C6-C7-S8-N9 61°; C7-S8-N9-H34 -114°; C12-C13-C14-C15 -40°; C1 on N2 equatorial; C4 on C3 equatorial; S8 on C7 equatorial; C14 on C13 equatorial; N21 on C13 axial | 0.216 |
| 5 | N2-C3-C4-O5 174°; C3-C4-O5-H30 170°; C6-C7-S8-N9 -64°; C7-S8-N9-H34 -113°; C12-C13-C14-C15 -41°; C1 on N2 equatorial; C4 on C3 equatorial; S8 on C7 equatorial; C14 on C13 equatorial; N21 on C13 axial | 0.220 |